# Tautomers, computed (gas phase, 298.15 K, machine-learned potential, ±0.5 kcal/mol)

tautomer A: tautomer B, ΔH (A to B) (kcal/mol), ΔG (A to B) (kcal/mol)
CN1CCC=C1O: CN1CCCC1=O, -28.2, -28.6
COC(O)=C1CC(=O)N(Br)C1: COC(=O)C1CC(=O)N(Br)C1, -27.1, -25.9
COC(=O)C1C=C(O)N(Br)C1: COC(=O)C1CC(=O)N(Br)C1, -21.4, -21.5
COC(O)=C1C=C(O)N(Br)C1: COC(=O)C1CC(=O)N(Br)C1, -44.0, -43.7
COC(O)=C1C=C(O)N(C#N)C1: COC(=O)C1CC(=O)N(C#N)C1, -45.7, -44.8
COC(=O)C1C=C(O)N(C#N)C1: COC(=O)C1CC(=O)N(C#N)C1, -22.5, -22.3
COC(O)=C1CC(=O)N(C#N)C1: COC(=O)C1CC(=O)N(C#N)C1, -25.9, -25.2
COC(O)=C1CC(=O)N(C(=O)O)C1: COC(=O)C1CC(=O)N(C(=O)O)C1, -26.4, -25.7
COC(O)=C1C=C(O)N(C(=O)O)C1: COC(=O)C1CC(=O)N(C(=O)O)C1, -43.6, -42.8
COC(=O)C1C=C(O)N(C(=O)O)C1: COC(=O)C1CC(=O)N(C(=O)O)C1, -20.3, -20.2